# Computed heats of reaction (isolated molecules, 298.15 K, ±2 kJ/mol)

| reaction | ΔH (kJ/mol) | ΔG (kJ/mol) | log10 K |
| --- | --- | --- | --- |
| acetonitrile, CC#N + CC1CCN=N1 -> N#CCC1CCN=N1 + methane, C | -3 | 1 | -0.2 |
| hydrogen cyanide, C#N + CCC1CCN=N1 -> N#CCC1CCN=N1 + methane, C | -37 | -36 | 6.4 |